Reaction thermochemistry (computed, gas phase, 298.15 K, from a machine-learned potential, ±0.8 kcal/mol)

reaction                                                             type                                reaction enthalpy (kcal/mol)  ΔG (kcal/mol)
COC(=O)COC(=O)NCC1CC1 + C → CC1CC1 + CNC(=O)OCC(=O)OC                exchange of groups with methane     5.2                           2.1
COC(=O)COC(=O)NCC=O + O → CO + O=CCNC(=O)OCC(=O)O                    hydrolysis of the C(=O)-O bond      4.4                           3.2
COC(=O)COC(=O)NCCO + ClCl → COC(=O)C(Cl)OC(=O)NCCO + Cl              chlorination of a saturated carbon  -24.7                         -24.2
COC(=O)COC(=O)NCCl + ClCl → O=C(COC(=O)NCCl)OCCl + Cl                chlorination of a saturated carbon  -26.7                         -25.8
COC(=O)COC(=O)NCN + O → COC(=O)CO + NCNC(=O)O                        hydrolysis of the C(=O)-O bond      0.2                           -1.6
COC(=O)COC(=O)NCN(C)C + O → CN(C)CNC(=O)OCC(=O)O + CO                hydrolysis of the C(=O)-O bond      4.1                           3.7
COC(=O)COC(=O)NCNC(C)=O + C → CC + COC(=O)COC(=O)NCNC=O              exchange of groups with methane     9.4                           8.9
COC(=O)COC(=O)NCS(C)(=O)=O + C → CCOC(=O)NCS(C)(=O)=O + COC=O        exchange of groups with methane     7.7                           4.7
COC(=O)COC(=O)NCSC + ClCl → COC(=O)COC(=O)NCSCCl + Cl                chlorination of a saturated carbon  -25.3                         -24.6
COC(=O)COC(=O)NC[N+](=O)[O-] + O → COC(=O)CO + O=C(O)NC[N+](=O)[O-]  hydrolysis of the C(=O)-O bond      1.3                           -0.9
COC(=O)COC(=O)NCc1ccccc1 + ClCl → O=C(COC(=O)NCc1ccccc1)OCCl + Cl    chlorination of a saturated carbon  -28.0                         -27.0
COC(=O)NCBr + O → CO + O=C(O)NCBr                                    hydrolysis of the C(=O)-O bond      4.7                           3.6